## Computed heats of reaction (gas phase, 298.15 K, machine-learned potential, ±0.04 eV)

| reaction | type | heat of reaction (eV) |
| --- | --- | --- |
| C#CC1CCCC1Cc1ccccc1[N+](=O)[O-] + O -> C#CC1CCCC1Cc1ccccc1 + O[N+](=O)[O-] | reverse of the nitration of the aromatic ring with nitric acid | 1.245 |
| C#CC1CC(Cl)CC1Cc1ccccc1 + Cl -> C#CC1CCCC1Cc1ccccc1 + ClCl | reverse of the chlorination of a saturated carbon | 1.338 |